Heats of reaction, computed (gas phase, 298.15 K, machine-learned potential, ±0.8 kcal/mol):

reaction	type	heat of reaction (kcal/mol)
CSc1ccc2ccc(C=O)nc2c1 + chlorine, ClCl = CSc1cc(Cl)c2ccc(C=O)nc2c1 + hydrogen chloride, Cl	chlorination of the aromatic ring	-28.5
CSc1ccc2ccc(C=O)nc2c1 + methanol, CO = COC(O)c1ccc2ccc(SC)cc2n1	addition of methanol to the carbonyl group	-11.3
CSc1ccc2ccc(C=O)nc2c1 + methane, C = formaldehyde, C=O + CSc1ccc2ccc(C)nc2c1	exchange of groups with methane	10.8
CSc1ccc2ccc(C=O)nc2c1 + nitric acid, O[N+](=O)[O-] = CSc1cc2nc(C=O)ccc2cc1[N+](=O)[O-] + water, O	nitration of the aromatic ring with nitric acid	-22.2
CSc1ccc2ccc(CN)cc2n1 + chlorine, ClCl = NCc1ccc2ccc(SCCl)nc2c1 + hydrogen chloride, Cl	chlorination of a saturated carbon	-26.0
CSc1ccc2ccc(CN)cc2n1 + chlorine, ClCl = CSc1ccc2ccc(C(N)Cl)cc2n1 + hydrogen chloride, Cl	chlorination of a saturated carbon	-34.0
CSc1ccc2ccc(CN)cc2n1 + nitric acid, O[N+](=O)[O-] = CSc1ccc2c([N+](=O)[O-])cc(CN)cc2n1 + water, O	nitration of the aromatic ring with nitric acid	-27.3
CSc1ccc2ccc(CN)cc2n1 + methane, C = methylamine, CN + CSc1ccc2ccc(C)cc2n1	exchange of groups with methane	4.0
CSc1ccc2ccc(CN)nc2c1 + chlorine, ClCl = CSc1cc2nc(CN)ccc2cc1Cl + hydrogen chloride, Cl	chlorination of the aromatic ring	-26.2
CSc1ccc2ccc(CN)nc2c1 + nitric acid, O[N+](=O)[O-] = CSc1cc2nc(CN)ccc2cc1[N+](=O)[O-] + water, O	nitration of the aromatic ring with nitric acid	-23.5
CSc1ccc2ccc(CN)nc2c1 + chlorine, ClCl = NCc1ccc2ccc(SCCl)cc2n1 + hydrogen chloride, Cl	chlorination of a saturated carbon	-25.2
CSc1ccc2ccc(CN)nc2c1 + nitric acid, O[N+](=O)[O-] = CSc1ccc2c([N+](=O)[O-])cc(CN)nc2c1 + water, O	nitration of the aromatic ring with nitric acid	-25.5
CSc1ccc2ccc(CO)cc2n1 + methane, C = methanol, CO + CSc1ccc2ccc(C)cc2n1	exchange of groups with methane	4.6
CSc1ccc2ccc(CO)cc2n1 + hydrogen peroxide, OO = CS(=O)c1ccc2ccc(CO)cc2n1 + water, O	oxidation of the sulfur atom with hydrogen peroxide	-47.6
CSc1ccc2ccc(CO)cc2n1 + chlorine, ClCl = OCc1ccc2ccc(SCCl)nc2c1 + hydrogen chloride, Cl	chlorination of a saturated carbon	-25.9
CSc1ccc2ccc(CO)cc2n1 + chlorine, ClCl = CSc1ccc2ccc(CO)c(Cl)c2n1 + hydrogen chloride, Cl	chlorination of the aromatic ring	-28.3
CSc1ccc2ccc(N)nc2c1 + chlorine, ClCl = CSc1ccc2c(Cl)cc(N)nc2c1 + hydrogen chloride, Cl	chlorination of the aromatic ring	-29.5
CSc1ccc2ccc(N)nc2c1 + nitric acid, O[N+](=O)[O-] = CSc1ccc2ccc(N)nc2c1[N+](=O)[O-] + water, O	nitration of the aromatic ring with nitric acid	-23.3
CSc1ccc2ccc(N)nc2c1 + chlorine, ClCl = Nc1ccc2ccc(SCCl)cc2n1 + hydrogen chloride, Cl	chlorination of a saturated carbon	-25.4
CSc1ccc2ccc(N)nc2c1 + chlorine, ClCl = CSc1cc2nc(N)ccc2cc1Cl + hydrogen chloride, Cl	chlorination of the aromatic ring	-26.4
CSc1ccc2ccc(O)cc2n1 + nitric acid, O[N+](=O)[O-] = CSc1nc2cc(O)ccc2cc1[N+](=O)[O-] + water, O	nitration of the aromatic ring with nitric acid	-26.1
CSc1ccc2ccc(O)cc2n1 + chlorine, ClCl = Oc1ccc2ccc(SCCl)nc2c1 + hydrogen chloride, Cl	chlorination of a saturated carbon	-26.0
CSc1ccc2ccc(O)cc2n1 + hydrogen peroxide, OO = CS(=O)c1ccc2ccc(O)cc2n1 + water, O	oxidation of the sulfur atom with hydrogen peroxide	-47.8
CSc1ccc2ccc(O)cc2n1 + chlorine, ClCl = CSc1ccc2c(Cl)cc(O)cc2n1 + hydrogen chloride, Cl	chlorination of the aromatic ring	-28.9
CSc1ccc2ccc(O)nc2c1 + chlorine, ClCl = Oc1ccc2ccc(SCCl)cc2n1 + hydrogen chloride, Cl	chlorination of a saturated carbon	-25.2
CSc1ccc2ccc(O)nc2c1 + chlorine, ClCl = CSc1cc2nc(O)ccc2cc1Cl + hydrogen chloride, Cl	chlorination of the aromatic ring	-26.1
CSc1ccc2ccc(O)nc2c1 + nitric acid, O[N+](=O)[O-] = CSc1cc2nc(O)ccc2cc1[N+](=O)[O-] + water, O	nitration of the aromatic ring with nitric acid	-23.6
CSc1ccc2ccc(O)nc2c1 + hydrogen peroxide, OO = CS(=O)c1ccc2ccc(O)nc2c1 + water, O	oxidation of the sulfur atom with hydrogen peroxide	-49.4
CSc1ccc2ccc(OC(C)=O)nc2c1 + nitric acid, O[N+](=O)[O-] = CSc1cc([N+](=O)[O-])c2ccc(OC(C)=O)nc2c1 + water, O	nitration of the aromatic ring with nitric acid	-25.3
CSc1ccc2ccc(OC(C)=O)nc2c1 + water, O = acetic acid, CC(=O)O + CSc1ccc2ccc(O)nc2c1	hydrolysis of the C(=O)-O bond	-7.7
CSc1ccc2ccc(OC(C)=O)nc2c1 + chlorine, ClCl = CSc1ccc2c(Cl)cc(OC(C)=O)nc2c1 + hydrogen chloride, Cl	chlorination of the aromatic ring	-29.0
CSc1ccc2ccc(OC(C)=O)nc2c1 + hydrogen peroxide, OO = CC(=O)Oc1ccc2ccc(S(C)=O)cc2n1 + water, O	oxidation of the sulfur atom with hydrogen peroxide	-49.3